## Geometry and vibrations, computed (isolated molecules, Å, at the energy minimum)

### CC(=O)C[C@H]1C=C(C#N)C1, C8H9NO

Vibrational wavenumbers, cm⁻¹: 37, 56, 90, 103, 156, 172, 248, 333, 335, 460, 478, 526, 540, 582, 612, 816, 828, 841, 893, 944, 961, 966, 1004, 1060, 1086, 1153, 1181, 1199, 1211, 1219, 1250, 1275, 1347, 1390, 1406, 1455, 1475, 1483, 1487, 1634, 1773, 2271, 3021, 3045, 3060, 3067, 3086, 3116, 3126, 3165, 3228
Zero-point energy: 4.107 eV
Entropy at 298.15 K (vibrations below 60 cm^-1 counted as 60): 422.6 J/(mol K)
Rotational constants (GHz): 3.888, 0.582, 0.561

19
CC(=O)C[C@H]1C=C(C#N)C1
H 1.79 0.70 0.10
C 0.58 -1.74 -1.02
H 0.18 3.41 2.11
H 0.34 1.03 -0.82
H 1.15 -2.64 -0.83
C 0.70 0.60 0.12
C 0.18 1.46 1.26
C -0.93 -1.92 -1.07
C -1.76 -2.65 -1.96
H 0.68 -1.28 1.17
H 1.01 -1.20 -1.86
C -1.17 -1.16 0.01
H -0.10 3.37 0.36
H -2.06 -0.88 0.54
O -0.46 0.97 2.17
C 0.30 -0.85 0.24
C 0.47 2.93 1.18
N -2.42 -3.25 -2.70
H 1.52 3.10 0.98

### CC(=O)C[C@H]1C=C(C(C)=O)C1, C9H12O2

Vibrational wavenumbers, cm⁻¹: 30, 42, 54, 81, 93, 112, 156, 166, 255, 320, 335, 393, 460, 480, 534, 588, 604, 634, 811, 820, 840, 888, 932, 943, 963, 967, 999, 1039, 1056, 1082, 1125, 1153, 1182, 1204, 1207, 1241, 1258, 1340, 1353, 1388, 1402, 1407, 1453, 1475, 1475, 1482, 1483, 1487, 1637, 1734, 1772, 3019, 3045, 3047, 3057, 3066, 3080, 3115, 3118, 3123, 3164, 3164, 3206
Zero-point energy: 5.154 eV
Entropy at 298.15 K (vibrations below 60 cm^-1 counted as 60): 466.0 J/(mol K)
Rotational constants (GHz): 2.745, 0.482, 0.448

23
CC(=O)C[C@H]1C=C(C(C)=O)C1
C 2.26 1.35 1.52
C 1.74 -0.51 -0.39
H -0.51 1.70 0.08
H 1.46 3.34 1.45
H 1.81 -1.45 0.15
C 0.33 -0.23 -1.02
H -3.28 -2.15 0.07
C 1.67 2.57 2.19
H 2.58 -0.41 -1.07
C -2.10 -0.89 -1.20
H -2.95 -2.84 -1.51
O -2.34 0.21 -1.64
H -0.71 -1.65 0.22
H 0.37 0.07 -2.07
O 3.35 0.91 1.82
H -4.14 -1.52 -1.35
C -3.20 -1.91 -0.99
C 0.25 0.95 -0.07
C -0.70 -1.32 -0.82
H 2.37 2.95 2.93
C 1.46 0.70 0.47
H 0.73 2.31 2.67
H -0.45 -2.20 -1.41

### CC(=O)C[C@H]1C=C(Cl)C1, C7H9ClO

Vibrational wavenumbers, cm⁻¹: 40, 59, 96, 109, 165, 258, 307, 374, 390, 459, 470, 520, 600, 808, 815, 838, 878, 911, 946, 965, 994, 1055, 1076, 1145, 1158, 1182, 1197, 1205, 1244, 1276, 1344, 1391, 1407, 1452, 1475, 1483, 1487, 1630, 1773, 3017, 3044, 3055, 3063, 3084, 3116, 3121, 3163, 3240
Zero-point energy: 3.898 eV
Entropy at 298.15 K (vibrations below 60 cm^-1 counted as 60): 411.9 J/(mol K)
Rotational constants (GHz): 3.964, 0.563, 0.544

18
CC(=O)C[C@H]1C=C(Cl)C1
Cl 2.33 0.39 3.53
C -0.99 -1.50 -2.36
C 0.17 -0.20 1.85
H -0.05 0.99 -1.44
C 1.21 0.54 2.25
O -2.00 -1.05 -0.25
H -1.09 1.27 0.83
H -0.78 -0.79 -3.15
H -1.90 -2.05 -2.57
H 0.84 2.60 1.57
H -0.15 -2.20 -2.33
C -0.01 0.19 -0.69
H 0.96 -0.30 -0.82
H -0.30 -1.10 2.19
H 1.91 1.67 0.49
C 1.08 1.60 1.20
C -1.10 -0.81 -1.02
C -0.14 0.76 0.71

### CC(=O)C[C@H]1C=C([S@@](C)=O)C1, C8H12O2S

Vibrational wavenumbers, cm⁻¹: 26, 48, 57, 79, 103, 142, 161, 185, 228, 306, 320, 348, 393, 443, 458, 488, 532, 601, 690, 794, 814, 847, 887, 907, 942, 946, 960, 975, 995, 1057, 1076, 1116, 1137, 1155, 1184, 1199, 1217, 1236, 1272, 1327, 1338, 1390, 1406, 1453, 1454, 1472, 1474, 1481, 1486, 1622, 1772, 3020, 3043, 3045, 3058, 3067, 3084, 3115, 3124, 3150, 3161, 3164, 3223
Zero-point energy: 5.037 eV
Entropy at 298.15 K (vibrations below 60 cm^-1 counted as 60): 473.5 J/(mol K)
Rotational constants (GHz): 2.860, 0.385, 0.362

23
CC(=O)C[C@H]1C=C([S@@](C)=O)C1
C -0.77 1.15 0.73
C -0.76 0.03 -0.30
H -0.52 -1.57 1.13
H -0.65 -4.09 0.57
O 0.67 3.40 2.24
H 2.55 2.83 -0.73
H -1.32 0.24 -1.20
H 1.13 3.90 -0.47
C -0.85 -2.44 -0.79
H -0.92 -4.55 -1.13
H -2.15 -1.40 0.54
C -1.10 -1.35 0.23
C 2.03 3.49 -0.03
H -2.25 -3.92 -0.13
H -1.53 1.59 1.36
H 1.41 -0.50 -0.16
C -1.18 -3.85 -0.35
S 1.57 2.55 1.43
C 0.77 0.32 -0.46
C 0.54 1.40 0.58
H 1.06 0.66 -1.45
H 2.70 4.28 0.30
O -0.40 -2.20 -1.88